Calculated isomers (gas phase, 298.15 K, machine-learned potential, ±0.015 eV)

**C7H13NO2**

isomer: relative enthalpy (eV)
CC(C)C(=N)CCC(=O)O: 0.000
COC(=O)[C@H]1CCCCN1: 0.421
CC(=O)OC/C=C/CCN: 0.897
C=CCCC(=O)OCCN: 0.991
CC(=O)NCCC[C@H]1CO1: 1.189

**C12H24N2OS**

ON[C@H]1NCCC[C@H]1CC[C@@H]1CCCSC1: 0.000
ON[C@H]1NCCC[C@@H]1CC[C@H]1CCCSC1: 0.026
ON[C@H]1NCCC[C@@H]1CC[C@@H]1CCCSC1: 0.053
ON[C@H]1NCCC[C@H]1CC[C@H]1CCCSC1: 0.150